## Calculated enthalpies of isomers (isolated molecules, 298.15 K)

### C13H13ClO (±1 kJ/mol)

isomer	relative enthalpy (kJ/mol)
C=CO[C@H](C=C)/C=C/c1ccc(Cl)cc1	0
C=CO[C@H](C=C)/C=C\c1ccc(Cl)cc1	5

### C10H12O4 (±1 kJ/mol)

isomer	relative enthalpy (kJ/mol)
O=C(C[C@H]1CO1)C[C@H](O)c1ccco1	0
O=C(C[C@H]1CO1)C[C@@H](O)c1ccco1	2

### C11H13N3S2 (±1.1 kJ/mol)

isomer	relative enthalpy (kJ/mol)
C(=N/c1ccncn1)/[C@H]1SC[C@H]2CC[C@H]2S1	7
C(=N/c1ccncn1)/[C@H]1SC[C@@H]2CC[C@@H]2S1	8
C(=N/c1ccncn1)/[C@H]1SC[C@H]2CC[C@@H]2S1	19
C(=N\c1ccncn1)/[C@H]1SC[C@H]2CC[C@H]2S1	0

### C10H8N2O2S (±3 kJ/mol)

isomer	relative enthalpy (kJ/mol)
CS(=O)(=O)c1cc2cccc(C#N)c2[nH]1	11
CS(=O)(=O)c1cccc2cc(C#N)[nH]c12	0
Nc1ccc(-c2ccc([N+](=O)[O-])s2)cc1	230

### C7H11BrOS (±0.8 kJ/mol)

isomer	relative enthalpy (kJ/mol)
CS[C@H]1CCC(=O)[C@@H](Br)C1	8
CS[C@H]1CCC(=O)[C@H](Br)C1	0

### C16H23NO (±3 kJ/mol)

isomer	relative enthalpy (kJ/mol)
CC(C)(C)N1CC[C@H](Cc2ccccc2)CC1=O	0
CC(C)/C=C/N1CCc2cc(CCO)ccc2C1	110
c1ccc(CC[C@]23CCCC[C@H]2CNCO3)cc1	61

### C10H9F2N (±1 kJ/mol)

isomer	relative enthalpy (kJ/mol)
FC(F)/C=C\C=C\c1ccncc1	9
FC(F)/C=C\C=C/c1ccncc1	19
FC(F)/C=C/C=C/c1ccncc1	0
FC(F)/C=C/C=C\c1ccncc1	10

### C7H15N (±1.5 kJ/mol)

isomer	relative enthalpy (kJ/mol)
C/C(N)=C/C(C)(C)C	38
CC/C=C/CN(C)C	120
NCC1CCCCC1	0
C[C@H]1CC[C@@H](CN)C1	16
CC[C@H]1CCC[C@@H]1N	12